Computed geometry and vibrations (gas phase, Å, at the energy minimum)

**C[C@H](CN)[Si](C)(C)c1ncc(CO)[nH]1, C9H19N3OSi**

Vibrational wavenumbers, cm⁻¹: 29, 44, 55, 91, 97, 123, 130, 144, 167, 171, 188, 204, 210, 240, 248, 263, 309, 320, 339, 350, 373, 411, 456, 569, 615, 653, 688, 696, 708, 750, 763, 798, 829, 843, 858, 864, 882, 914, 963, 968, 990, 1005, 1021, 1033, 1058, 1064, 1138, 1157, 1201, 1221, 1225, 1252, 1280, 1286, 1292, 1325, 1349, 1356, 1402, 1406, 1410, 1425, 1430, 1455, 1460, 1466, 1472, 1480, 1505, 1511, 1513, 1522, 1612, 1656, 2977, 2993, 3016, 3025, 3033, 3042, 3078, 3084, 3100, 3107, 3108, 3115, 3117, 3125, 3242, 3430, 3491, 3570, 3830
Zero-point energy: 740.4 kJ/mol
Entropy at 298.15 K (vibrations below 60 cm^-1 counted as 60): 556.7 J/(mol K)
Rotational constants (GHz): 0.811, 0.436, 0.348

33
C[C@H](CN)[Si](C)(C)c1ncc(CO)[nH]1 C9H19N3OSi
H -1.75 -2.70 1.30
C 0.88 -2.00 -2.30
H 1.42 -2.94 -2.22
C -0.71 2.33 -2.02
C 0.15 0.62 -1.04
H -1.74 4.47 -0.61
H 3.32 -0.22 -1.15
H 2.90 -0.01 0.55
H -1.81 -1.13 0.49
C 2.81 -0.68 -0.30
N -0.28 1.48 -0.07
N -0.08 -0.14 2.38
H -0.75 4.11 0.80
C -1.45 3.69 0.09
Si 1.02 -1.00 -0.73
H 0.22 -2.20 2.82
C 0.54 -1.45 2.09
H -3.18 2.83 0.28
H -1.55 -2.59 -0.44
H 3.33 -1.61 -0.06
H 1.29 -1.43 -3.13
C -1.31 -2.10 0.50
C 0.20 -1.95 0.69
H 1.62 -1.33 2.20
H 0.26 0.21 3.27
H -0.23 1.24 0.92
N -0.10 1.13 -2.25
H -1.08 -0.26 2.50
H 0.65 -2.95 0.62
C -0.84 2.57 -0.67
H -0.16 -2.22 -2.54
H -1.03 2.97 -2.83
O -2.57 3.27 0.87

**C=C(/C=C/c1ccc(N)cc1)OC(C)=O, C12H13NO2**

Vibrational wavenumbers, cm⁻¹: 18, 35, 48, 61, 80, 110, 137, 177, 204, 219, 287, 292, 356, 365, 404, 414, 478, 502, 510, 566, 576, 611, 628, 652, 660, 715, 736, 813, 824, 835, 863, 866, 874, 886, 948, 952, 970, 980, 987, 1031, 1045, 1070, 1090, 1146, 1198, 1231, 1249, 1285, 1312, 1316, 1334, 1348, 1361, 1409, 1426, 1472, 1480, 1488, 1558, 1625, 1654, 1661, 1672, 1699, 1824, 3065, 3140, 3158, 3168, 3171, 3173, 3180, 3183, 3185, 3195, 3273, 3570, 3673
Zero-point energy: 590.7 kJ/mol
Entropy at 298.15 K (vibrations below 60 cm^-1 counted as 60): 516.1 J/(mol K)
Rotational constants (GHz): 1.442, 0.247, 0.222

28
C=C(/C=C/c1ccc(N)cc1)OC(C)=O C12H13NO2
C -2.33 3.84 -0.41
H -2.07 4.54 -1.19
H -4.85 0.30 -0.85
C 3.41 -1.86 0.63
C -3.96 -0.31 -0.79
H -1.60 -1.54 -0.58
C 3.21 -0.53 1.01
H 0.29 -2.55 -0.51
H -4.02 -1.35 -1.04
O -2.77 1.57 -0.03
H -1.59 3.89 0.39
C 2.33 -2.57 0.08
C -1.55 -0.50 -0.28
N 4.67 -2.45 0.72
H 1.82 1.09 1.16
H 2.48 -3.59 -0.24
H -0.42 1.08 0.48
C 1.96 0.06 0.85
H 4.03 0.03 1.43
C -0.41 0.04 0.18
C -2.36 2.46 -0.98
C 1.10 -1.97 -0.07
C -2.80 0.23 -0.40
O -2.08 2.14 -2.10
H -3.29 4.09 0.02
H 5.27 -2.04 1.43
H 4.66 -3.45 0.78
C 0.88 -0.64 0.31

**O=[N+]([O-])c1ccc2c(C(F)(F)F)c[nH]c2c1, C9H5F3N2O2**

Vibrational wavenumbers, cm⁻¹: 27, 50, 66, 97, 143, 212, 229, 277, 283, 366, 403, 406, 428, 459, 464, 542, 556, 565, 594, 633, 664, 698, 748, 760, 775, 803, 845, 850, 860, 902, 953, 982, 1011, 1088, 1125, 1146, 1173, 1173, 1213, 1258, 1298, 1344, 1379, 1383, 1409, 1457, 1491, 1530, 1584, 1612, 1646, 1675, 3208, 3230, 3241, 3274, 3685
Zero-point energy: 360.5 kJ/mol
Entropy at 298.15 K (vibrations below 60 cm^-1 counted as 60): 468.9 J/(mol K)
Rotational constants (GHz): 1.408, 0.272, 0.237

21
O=[N+]([O-])c1ccc2c(C(F)(F)F)c[nH]c2c1 C9H5F3N2O2
F 3.34 1.95 -1.71
C 1.44 -0.05 -2.02
C -1.10 0.19 1.78
O -3.26 -1.07 2.82
H -1.48 0.49 2.74
C -0.01 0.81 1.21
O -3.44 -2.42 1.14
N -2.90 -1.50 1.74
H 0.14 -1.62 -2.56
H -1.87 -2.15 -0.60
C -1.74 -0.86 1.10
H 2.07 -0.05 -2.90
C 0.43 0.36 -0.04
N 0.40 -0.92 -1.89
F 1.89 3.03 -0.53
C -1.34 -1.33 -0.13
C 1.50 0.76 -0.92
H 0.49 1.62 1.72
F 3.21 1.62 0.42
C -0.24 -0.70 -0.69
C 2.48 1.84 -0.69

**C[Si](C)(C)c1cccc(CCl)c1, C10H15ClSi**

Vibrational wavenumbers, cm⁻¹: 13, 22, 78, 103, 111, 153, 170, 182, 186, 190, 199, 252, 254, 278, 360, 374, 436, 511, 587, 631, 676, 693, 702, 703, 712, 730, 769, 771, 816, 854, 863, 866, 896, 915, 932, 940, 1000, 1016, 1107, 1140, 1171, 1198, 1251, 1287, 1288, 1296, 1297, 1304, 1350, 1444, 1457, 1459, 1461, 1470, 1471, 1478, 1496, 1517, 1624, 1642, 3027, 3028, 3028, 3097, 3108, 3109, 3111, 3113, 3115, 3116, 3141, 3160, 3171, 3179, 3198
Zero-point energy: 579.3 kJ/mol
Entropy at 298.15 K (vibrations below 60 cm^-1 counted as 60): 506.7 J/(mol K)
Rotational constants (GHz): 1.173, 0.370, 0.321

27
C[Si](C)(C)c1cccc(CCl)c1 C10H15ClSi
H -1.57 1.61 -1.19
H 2.54 0.52 1.38
H -0.19 0.75 3.66
C 0.08 -1.86 -1.61
H -1.47 0.00 2.71
H -0.44 3.39 0.30
H 1.03 -1.48 0.26
C -1.38 -0.13 -2.43
H 2.35 2.02 0.47
H 0.81 -3.49 -2.81
Cl -0.29 -4.49 -1.00
H -2.05 0.25 -3.19
H -0.54 3.39 2.06
C 0.35 -1.08 -0.49
Si 0.15 1.17 1.24
H -1.00 -1.97 -3.46
H 1.68 -3.26 -1.28
C -0.23 0.18 -0.30
C 1.99 1.46 1.33
C -0.40 0.20 2.74
H 0.11 -0.76 2.79
C -0.75 2.80 1.16
H 2.25 2.04 2.23
C -0.79 -1.37 -2.59
C -1.10 0.64 -1.30
C 0.71 -3.21 -1.77
H -1.83 2.67 1.11

**O=C(Oc1cnncn1)c1nnsn1, C5H2N6O2S**

Vibrational wavenumbers, cm⁻¹: 24, 38, 49, 92, 157, 190, 246, 317, 379, 400, 464, 543, 554, 602, 626, 654, 676, 784, 800, 805, 861, 876, 885, 922, 985, 996, 1011, 1070, 1155, 1165, 1234, 1264, 1309, 1340, 1369, 1470, 1472, 1574, 1608, 1830, 3217, 3233
Zero-point energy: 234.7 kJ/mol
Entropy at 298.15 K (vibrations below 60 cm^-1 counted as 60): 443.6 J/(mol K)
Rotational constants (GHz): 2.371, 0.282, 0.260

16
O=C(Oc1cnncn1)c1nnsn1 C5H2N6O2S
H 2.09 3.75 0.16
C 1.24 3.11 0.35
N 0.26 3.64 1.07
S -0.01 -3.91 -2.37
C 0.23 1.15 0.09
O 0.21 -0.08 -0.51
N -0.57 -4.52 -0.93
C -0.21 -2.38 -0.62
C -0.20 -1.15 0.22
C -0.84 1.64 0.86
N 1.28 1.88 -0.17
N 0.17 -2.39 -1.88
N -0.80 2.88 1.33
O -0.51 -1.13 1.38
N -0.62 -3.56 -0.07
H -1.71 1.06 1.09